**Calculated reaction energies (gas phase, 298.15 K, ±3 kJ/mol)**

| reaction | type | reaction enthalpy (kJ/mol) |
| --- | --- | --- |
| CC(=O)NCSC(C)=O + C (methane) -> CC (ethane) + CC(=O)NCSC=O | exchange of groups with methane | 57 |